Conformers (computed, isolated molecules, atoms numbered as in the SMILES, hydrogens last, from a machine-learned potential, ±0.1 kcal/mol):

C=C(/C=C/C(C)=O)S(C)(=O)=O:

conformer: shape, energy above the lowest (kcal/mol)
- 1: C1-C2-C3-C4 170°; C3-C4-C5-C6 176°; C1-C2-S8-C9 111°, 0.00
- 2: C1-C2-C3-C4 173°; C3-C4-C5-C6 5°; C1-C2-S8-C9 112°, 0.88
- 3: C1-C2-C3-C4 39°; C3-C4-C5-C6 0°; C1-C2-S8-C9 -111°, 0.94
- 4: C1-C2-C3-C4 -34°; C3-C4-C5-C6 -174°; C1-C2-S8-C9 117°, 1.93

C=C(/C=C/C(C)=O)[Si](C)(C)C:

- 1: C1-C2-C3-C4 -180°; C3-C4-C5-C6 0°; C1-C2-Si8-C9 0°, 0.00
- 2: C1-C2-C3-C4 -179°; C3-C4-C5-C6 -179°; C1-C2-Si8-C9 -120°, 0.56
- 3: C1-C2-C3-C4 -41°; C3-C4-C5-C6 2°; C1-C2-Si8-C9 -119°, 2.03
- 4: C1-C2-C3-C4 -45°; C3-C4-C5-C6 -178°; C1-C2-Si8-C9 0°, 2.30

C=C(/C=C\C(C)=O)c1ccc(C#N)cc1:

- 1: C1-C2-C3-C4 -150°; C3-C4-C5-C6 -149°; C1-C2-C8-C9 -133°, 0.00
- 2: C1-C2-C3-C4 158°; C3-C4-C5-C6 -51°; C1-C2-C8-C9 -42°, 0.59
- 3: C1-C2-C3-C4 -49°; C3-C4-C5-C6 -40°; C1-C2-C8-C9 -28°, 0.62
- 4: C1-C2-C3-C4 157°; C3-C4-C5-C6 -55°; C1-C2-C8-C9 -41°, 0.63

C=C(/C=C\C(C)=O)c1ccc(C(F)(F)F)cc1:

- 1: C1-C2-C3-C4 -151°; C3-C4-C5-C6 -146°; C1-C2-C8-C9 -132°; C10-C11-C12-F13 170°, 0.00
- 2: C1-C2-C3-C4 -54°; C3-C4-C5-C6 -32°; C1-C2-C8-C9 -30°; C10-C11-C12-F13 -166°, 0.31
- 3: C1-C2-C3-C4 160°; C3-C4-C5-C6 -52°; C1-C2-C8-C9 -44°; C10-C11-C12-F13 -88°, 0.32
- 4: C1-C2-C3-C4 -49°; C3-C4-C5-C6 -40°; C1-C2-C8-C9 -29°; C10-C11-C12-F13 -107°, 0.34
- 5: C1-C2-C3-C4 -46°; C3-C4-C5-C6 -45°; C1-C2-C8-C9 -29°; C10-C11-C12-F13 -15°, 0.36

C=C(/C=C/C(C)=O)c1ccc(OC)cc1:

- 1: C1-C2-C3-C4 -170°; C3-C4-C5-C6 1°; C1-C2-C8-C9 -128°; C10-C11-O12-C13 -180°, 0.00
- 2: C1-C2-C3-C4 -170°; C3-C4-C5-C6 -177°; C1-C2-C8-C9 50°; C10-C11-O12-C13 -180°, 0.18
- 3: C1-C2-C3-C4 179°; C3-C4-C5-C6 0°; C1-C2-C8-C9 -87°; C10-C11-O12-C13 179°, 0.84
- 4: C1-C2-C3-C4 -39°; C3-C4-C5-C6 1°; C1-C2-C8-C9 -31°; C10-C11-O12-C13 -180°, 1.41
- 5: C1-C2-C3-C4 37°; C3-C4-C5-C6 -2°; C1-C2-C8-C9 -147°; C10-C11-O12-C13 180°, 1.49

C=C(/C=C\C(C)=O)c1ccc(OC)cc1:

- 1: C1-C2-C3-C4 157°; C3-C4-C5-C6 -48°; C1-C2-C8-C9 -41°; C10-C11-O12-C13 -178°, 0.00
- 2: C1-C2-C3-C4 -52°; C3-C4-C5-C6 -36°; C1-C2-C8-C9 153°; C10-C11-O12-C13 0°, 0.13
- 3: C1-C2-C3-C4 51°; C3-C4-C5-C6 37°; C1-C2-C8-C9 -151°; C10-C11-O12-C13 180°, 0.29
- 4: C1-C2-C3-C4 158°; C3-C4-C5-C6 -48°; C1-C2-C8-C9 -42°; C10-C11-O12-C13 -2°, 0.42